Bonds broken and formed (calculated, gas phase, 298.15 K, bond dissociation enthalpies in kJ/mol, ±2 kJ/mol)

C#CC(C)CC(=O)O + F (hydrogen fluoride) -> CF (fluoromethane) + C#CCCC(=O)O; broken C-C in C#CC(C)CC(=O)O 329.9, F-H in F (hydrogen fluoride) 570.3; formed C-F in CF (fluoromethane) 461.5, C-H in C#CCCC(=O)O 375.2; ΔH 900.2 - 836.7 = 63.5 kJ/mol

c1ccc(CCCC2CC2)cc1 + Cl (hydrogen chloride) -> ClCc1ccccc1 (chloromethylbenzene) + CCC1CC1 (ethylcyclopropane); broken C-C in c1ccc(CCCC2CC2)cc1 324.2, Cl-H in Cl (hydrogen chloride) 431.1; formed C-Cl in ClCc1ccccc1 (chloromethylbenzene) 299.6, C-H in CCC1CC1 (ethylcyclopropane) 424.2; ΔH 755.3 - 723.8 = 31.5 kJ/mol